Computed bonds broken and formed (isolated molecules, 298.15 K, bond dissociation enthalpies in kcal/mol, machine-learned potential, ±0.7 kcal/mol):

c1ccc2c(CC3CCCOC3)nccc2c1 + hydrogen peroxide (OO) → OC1CCCOC1 + OCc1nccc2ccccc12; broken C-C in c1ccc2c(CC3CCCOC3)nccc2c1 79.1, O-O in hydrogen peroxide (OO) 50.1; formed C-O in OC1CCCOC1 97.2, C-O in OCc1nccc2ccccc12 84.7; ΔH 129.2 - 181.9 = -52.7 kcal/mol